Computed forces (nN, ±0.014) and positions (pm), distorted molecules. Atoms in the order of the SMILES, hydrogens last

CC(=O)C/C=C/C=N/C(F)(F)F:

Energy above the relaxed shape: 58 zJ

Forces:
C1 0.613 -3.380 1.172
C2 5.322 3.433 -0.468
O3 -3.182 -0.617 -0.727
C4 -4.707 -2.494 0.847
C5 4.405 -0.035 0.090
C6 -1.360 0.646 0.429
C7 -0.081 1.359 0.225
N8 0.372 -2.350 -0.992
C9 -1.170 0.159 2.446
F10 -0.227 0.277 0.361
F11 1.668 -1.097 -0.417
F12 0.107 1.372 -1.735
H13 -0.224 0.320 0.059
H14 -0.702 0.403 0.014
H15 -0.565 1.444 -0.770
H16 -0.010 0.188 0.017
H17 0.958 -0.451 -0.680
H18 -1.027 0.313 0.153
H19 0.118 0.146 -0.001
H20 -0.304 0.367 -0.023

Positions:
C1 -203.4 -349.7 6.1
C2 -83.3 -266.0 10.0
O3 23.6 -290.2 67.1
C4 -86.0 -132.0 -74.4
C5 14.6 -35.5 -41.1
C6 -3.0 94.3 -19.3
C7 105.6 183.7 12.5
N8 81.5 308.9 36.3
C9 194.0 390.0 60.1
F10 179.1 448.0 180.1
F11 310.9 329.8 65.3
F12 201.4 485.0 -28.4
H13 -235.8 -367.6 -96.2
H14 -281.3 -304.5 65.1
H15 -177.4 -448.3 53.6
H16 -80.3 -164.8 -178.8
H17 -187.5 -87.9 -57.9
H18 118.6 -73.5 -39.2
H19 -102.8 136.8 -21.0
H20 206.2 140.1 15.2

O=[N+]([O-])/C=C/Cc1ccco1:

Energy above the relaxed shape: 793 zJ

Forces:
O1 10.095 -16.603 9.749
N2 -9.765 21.438 -8.090
O3 0.931 -2.449 0.041
C4 1.607 -4.157 -0.409
C5 -2.686 -10.748 0.022
C6 4.777 5.692 -26.924
C7 0.328 -1.036 3.589
C8 16.135 -9.688 -4.834
C9 -14.851 11.340 0.011
C10 0.314 -3.968 0.485
O11 -3.629 2.970 2.058
H12 -1.879 2.129 -1.292
H13 -0.744 1.632 -1.171
H14 -4.027 -1.286 2.177
H15 1.238 4.756 23.263
H16 -0.994 0.613 1.604
H17 0.812 -0.721 1.010
H18 2.338 0.086 -1.292

Positions:
O1 -17.0 -390.7 25.0
N2 -76.3 -322.4 -34.5
O3 -181.4 -326.6 -99.4
C4 -33.8 -164.3 -10.1
C5 78.5 -135.8 55.3
C6 122.8 -12.9 93.7
C7 41.8 96.2 18.6
C8 55.3 190.1 -76.6
C9 -41.7 268.6 -84.0
C10 -129.4 241.5 21.1
O11 -73.4 122.0 77.9
H12 -105.5 -105.7 -55.2
H13 129.5 -227.0 99.9
H14 236.2 8.5 46.2
H15 128.1 5.5 178.0
H16 136.0 181.4 -153.8
H17 -65.7 344.7 -160.1
H18 -232.4 261.8 60.7

C#CC#CCCCO:

Energy above the relaxed shape: 552 zJ

Forces:
C1 -3.275 -8.786 -4.343
C2 7.760 17.984 6.167
C3 -1.562 -3.722 -0.662
C4 2.846 7.141 1.732
C5 -12.473 -7.203 1.017
C6 3.109 -5.232 -4.614
C7 -0.102 15.106 -5.056
O8 -2.312 2.864 1.903
H9 -1.154 -3.064 -0.254
H10 3.110 -3.782 -3.094
H11 2.768 0.884 0.921
H12 0.511 2.028 -0.285
H13 0.912 0.008 1.425
H14 -2.878 -6.833 9.792
H15 -0.818 -3.473 -2.278
H16 3.559 -3.921 -2.370

Positions:
C1 251.1 359.0 23.5
C2 204.4 240.1 -22.2
C3 133.6 135.6 -45.4
C4 82.7 30.7 -74.9
C5 17.3 -75.7 -113.7
C6 -36.2 -162.1 12.7
C7 -136.3 -107.9 95.4
O8 -255.4 -74.8 17.7
H9 297.9 461.1 31.7
H10 75.3 -137.1 -168.2
H11 -82.5 -63.8 -171.6
H12 -71.4 -264.8 -22.0
H13 52.7 -187.6 65.9
H14 -167.8 -141.2 177.7
H15 -96.2 0.8 142.9
H16 -314.4 -3.8 67.9

COC(=O)CC(=O)C(=O)CS:

Energy above the relaxed shape: 820 zJ

Forces:
C1 19.841 -5.201 -6.374
O2 1.342 0.505 3.610
C3 -2.992 -5.779 -2.708
O4 2.496 4.251 -0.406
C5 -18.480 3.472 -1.826
C6 2.743 14.079 6.926
O7 2.395 -12.955 1.732
C8 -8.025 3.245 -7.109
O9 6.861 -6.492 3.680
C10 4.322 -6.576 -5.280
S11 -3.912 1.194 -0.204
H12 -13.037 5.181 4.154
H13 -2.654 -0.634 -0.787
H14 -2.736 1.265 2.174
H15 0.738 0.477 -0.265
H16 12.800 -2.605 -0.311
H17 -0.045 6.226 -2.075
H18 -2.199 1.915 4.152
H19 0.541 -1.572 0.917

Positions:
C1 -25.0 -168.9 301.4
O2 59.1 -58.7 233.9
C3 11.6 -2.9 127.5
O4 -90.5 -58.0 79.3
C5 100.7 105.3 67.7
C6 33.2 136.1 -79.3
O7 1.4 269.9 -108.0
C8 54.0 30.2 -171.0
O9 114.3 -67.9 -166.6
C10 -37.8 43.6 -286.9
S11 -201.9 18.8 -248.8
H12 -100.1 -126.2 333.1
H13 55.2 -182.7 381.1
H14 -7.2 -251.0 224.8
H15 72.2 191.2 128.7
H16 193.0 92.0 66.2
H17 -31.6 134.3 -328.0
H18 9.4 -23.9 -380.7
H19 -196.6 -89.9 -177.9

CC[C@H](Cl)OC(F)(F)F:

Energy above the relaxed shape: 118 zJ

Forces:
C1 -0.054 -0.023 -0.025
C2 0.014 0.070 0.069
C3 -0.086 -0.171 -0.394
Cl4 -0.028 -0.046 0.120
O5 1.802 0.069 -0.383
C6 8.136 1.252 -10.111
F7 0.484 1.296 -1.404
F8 -10.706 -1.692 13.805
F9 0.376 -0.795 -1.702
H10 -0.004 0.003 0.032
H11 0.015 -0.005 -0.004
H12 0.034 0.003 0.005
H13 0.007 -0.002 -0.015
H14 -0.003 -0.010 -0.004
H15 0.013 0.047 0.014

Positions:
C1 141.7 100.2 -74.9
C2 131.6 16.9 52.0
C3 -11.6 -17.2 84.9
Cl4 -21.4 -100.4 242.5
O5 -61.1 -102.4 -17.0
C6 -190.7 -86.1 -50.1
F7 -213.4 34.5 -103.6
F8 -262.9 -96.6 41.3
F9 -221.3 -177.7 -139.7
H10 103.9 45.6 -161.0
H11 84.6 192.6 -65.6
H12 245.3 126.8 -94.4
H13 172.8 70.7 137.2
H14 186.7 -76.6 42.5
H15 -74.2 71.4 93.2

Cl/C=C/Cc1ccccc1:

Energy above the relaxed shape: 48 zJ

Forces:
Cl1 4.843 -3.833 -4.652
C2 -3.884 3.221 3.521
C3 -0.640 0.473 0.643
C4 0.061 -0.079 0.023
C5 -0.013 -0.105 0.014
C6 -0.015 0.071 -0.002
C7 0.015 -0.035 0.013
C8 -0.023 0.063 -0.028
C9 0.014 -0.036 0.017
C10 0.016 0.029 0.013
H11 -0.350 0.223 0.414
H12 0.021 -0.015 -0.022
H13 -0.034 0.021 0.020
H14 -0.023 0.026 0.030
H15 0.008 -0.012 -0.002
H16 0.005 0.009 -0.001
H17 0.010 -0.025 0.012
H18 -0.013 0.003 -0.013
H19 0.002 0.000 0.000

Positions:
Cl1 258.9 -244.6 -193.8
C2 159.1 -163.7 -100.0
C3 126.9 -205.8 21.8
C4 32.7 -133.1 114.0
C5 -24.0 -6.1 56.9
C6 42.3 115.2 74.0
C7 -8.0 232.2 18.0
C8 -125.6 229.0 -56.0
C9 -192.6 108.5 -73.6
C10 -141.9 -8.2 -17.5
H11 121.1 -73.3 -144.9
H12 170.2 -298.1 58.5
H13 -48.6 -201.1 140.6
H14 85.6 -111.3 207.1
H15 133.9 118.1 131.6
H16 44.4 325.7 32.5
H17 -165.0 319.9 -99.3
H18 -284.4 105.3 -130.6
H19 -194.2 -102.0 -31.5

C[C@H]1C(=O)OC[C@@H]1C#N:

Energy above the relaxed shape: 214 zJ

Forces:
C1 3.539 -1.028 4.780
C2 -3.944 9.486 -1.737
C3 1.707 -2.481 -4.210
O4 -0.017 1.436 2.831
O5 -1.990 0.082 1.509
C6 6.772 -0.387 1.128
C7 2.519 -1.863 -4.535
C8 -0.520 0.083 -10.278
N9 -0.245 -0.634 12.887
H10 -2.009 -4.124 -3.527
H11 -0.810 3.011 -1.757
H12 -0.581 0.726 1.081
H13 1.843 -5.517 2.981
H14 -1.406 -0.985 0.353
H15 -3.355 1.944 -1.377
H16 -1.504 0.248 -0.124

Positions:
C1 -184.6 -51.4 -30.1
C2 -32.2 -64.3 -14.5
C3 34.1 -53.1 -147.5
O4 2.8 -107.7 -252.0
O5 148.8 20.9 -141.8
C6 161.4 66.4 -6.2
C7 24.1 66.0 60.6
C8 34.7 64.1 201.0
N9 28.2 57.5 310.5
H10 -218.5 -134.7 -75.1
H11 -217.5 35.9 -73.2
H12 -224.8 -62.6 68.8
H13 -5.8 -144.2 38.6
H14 215.6 164.2 -12.9
H15 243.6 -3.6 46.6
H16 -18.8 158.4 26.4

O=CN1C(=O)CC(=O)NC1=O:

Energy above the relaxed shape: 49 zJ

Forces:
O1 -0.051 0.878 1.684
C2 -0.081 -0.449 -1.396
N3 -1.473 -2.496 -0.767
C4 2.108 3.421 0.002
O5 -0.240 -1.346 -0.360
C6 1.020 -2.817 -0.344
C7 2.424 5.791 3.502
O8 -2.759 -3.694 -1.610
N9 -0.772 -3.211 -2.240
C10 -0.322 3.500 2.386
O11 1.020 -0.757 -0.840
H12 0.304 -0.099 -0.203
H13 -1.056 0.121 -0.487
H14 -0.042 0.240 -0.542
H15 -0.084 0.919 1.216

Positions:
O1 -171.5 -225.2 -150.3
C2 -172.1 -162.1 -47.7
N3 -67.3 -67.8 -14.1
C4 55.0 -73.7 -82.1
O5 96.2 -166.0 -144.1
C6 133.4 60.0 -75.0
C7 121.8 130.0 52.3
O8 203.4 217.1 91.4
N9 7.2 109.0 124.9
C10 -92.3 13.2 93.5
O11 -195.1 12.9 158.5
H12 -251.6 -161.9 27.9
H13 241.1 39.9 -89.2
H14 95.5 125.5 -152.2
H15 -10.0 160.9 207.1